# Electron affinities of radicals (computed, isolated molecules, 298.15 K, from a machine-learned potential, ±0.5 kcal/mol)

radical: anion; electron affinity (kcal/mol)
COC(=O)COCC[NH]: COC(=O)COCC[NH-]; 25.2
COC(=O)[CH]OCCN: COC(=O)[CH-]OCCN; 35.3